Calculated conformers (gas phase, atoms numbered as in the SMILES, hydrogens last, from a machine-learned potential, ±0.004 eV)

C[Si](C)(C)[C@H]1CCN[C@@H]2N[C@H]21:

{"conformer": "1", "shape": "C1-Si2-C5-C6 -61°", "delta_e_ev": 0.000}
{"conformer": "2", "shape": "C1-Si2-C5-C6 -61°", "delta_e_ev": 0.260}

C[Si](C)(C)[C@H]1CCN[C@@H]2N[C@@H]21:

{"conformer": "1", "shape": "C1-Si2-C5-C6 52°", "delta_e_ev": 0.000}
{"conformer": "2", "shape": "C1-Si2-C5-C6 53°", "delta_e_ev": 0.003}
{"conformer": "3", "shape": "C1-Si2-C5-C6 172°", "delta_e_ev": 0.068}
{"conformer": "4", "shape": "C1-Si2-C5-C6 -58°", "delta_e_ev": 0.133}
{"conformer": "5", "shape": "C1-Si2-C5-C6 58°", "delta_e_ev": 0.179}

C[Si](C)(C)[C@H]1CCNc2ncccc2C1:

{"conformer": "1", "shape": "C1-Si2-C5-C6 175°", "delta_e_ev": 0.000}
{"conformer": "2", "shape": "C1-Si2-C5-C6 47°", "delta_e_ev": 0.042}
{"conformer": "3", "shape": "C1-Si2-C5-C6 -179°", "delta_e_ev": 0.092}
{"conformer": "4", "shape": "C1-Si2-C5-C6 -56°", "delta_e_ev": 0.098}

C[Si](C)(C)[C@H]1CCO[C@H](C(F)(F)F)C1:

{"conformer": "1", "shape": "C1-Si2-C5-C6 60°; O8-C9-C10-F11 -71°; Si2 on C5 equatorial; C10 on C9 axial", "delta_e_ev": 0.000}
{"conformer": "2", "shape": "C1-Si2-C5-C6 173°; O8-C9-C10-F11 54°", "delta_e_ev": 0.124}
{"conformer": "3", "shape": "C1-Si2-C5-C6 -177°; O8-C9-C10-F11 -58°", "delta_e_ev": 0.126}

C[Si](C)(C)[C@H]1CCO[C@@H](C(F)(F)F)C1:

{"conformer": "1", "shape": "C1-Si2-C5-C6 59°; O8-C9-C10-F11 -58°; Si2 on C5 equatorial; C10 on C9 equatorial", "delta_e_ev": 0.000}
{"conformer": "2", "shape": "C1-Si2-C5-C6 52°; O8-C9-C10-F11 63°", "delta_e_ev": 0.182}
{"conformer": "3", "shape": "C1-Si2-C5-C6 66°; O8-C9-C10-F11 66°", "delta_e_ev": 0.239}
{"conformer": "4", "shape": "C1-Si2-C5-C6 -75°; O8-C9-C10-F11 178°", "delta_e_ev": 0.284}

C[Si](C)(C)[C@H]1CCO[C@]1(SCc1nnns1)[Si](C)(C)C:

{"conformer": "1", "shape": "C1-Si2-C5-C6 -50°; O8-C9-S10-C11 -34°; C9-S10-C11-C12 88°; S10-C11-C12-N13 -145°; O8-C9-Si17-C18 -176°", "delta_e_ev": 0.000}
{"conformer": "2", "shape": "C1-Si2-C5-C6 63°; O8-C9-S10-C11 39°; C9-S10-C11-C12 -95°; S10-C11-C12-N13 -120°; O8-C9-Si17-C18 167°", "delta_e_ev": 0.002}
{"conformer": "3", "shape": "C1-Si2-C5-C6 66°; O8-C9-S10-C11 -45°; C9-S10-C11-C12 100°; S10-C11-C12-N13 95°; O8-C9-Si17-C18 66°", "delta_e_ev": 0.007}
{"conformer": "4", "shape": "C1-Si2-C5-C6 -46°; O8-C9-S10-C11 -52°; C9-S10-C11-C12 -105°; S10-C11-C12-N13 136°; O8-C9-Si17-C18 153°", "delta_e_ev": 0.015}